Reaction enthalpies from bond strengths, computed (isolated molecules, 298.15 K, bond dissociation enthalpies in kJ/mol, machine-learned potential, ±2 kJ/mol)

COCC(C)=CCN + water (O) → COCO + CC=CCN
Broken: C-C in COCC(C)=CCN 394, O-H in water (O) 496
Formed: C-O in COCO 409, C-H in CC=CCN 453
ΔH = 890 - 862 = 28 kJ/mol

COCC=C(C)c1ccc(C(F)(F)F)cc1 + hydrogen bromide (Br) → CC(=CBr)c1ccc(C(F)(F)F)cc1 + dimethyl ether (COC)
Broken: C-C in COCC=C(C)c1ccc(C(F)(F)F)cc1 406, Br-H in hydrogen bromide (Br) 365
Formed: C-Br in CC(=CBr)c1ccc(C(F)(F)F)cc1 337, C-H in dimethyl ether (COC) 402
ΔH = 771 - 739 = 32 kJ/mol